## Conformers, computed (isolated molecules, atoms numbered as in the SMILES, hydrogens last, from a machine-learned potential, ±0.1 kcal/mol)

### N/N=C/C=C/c1ccc([N+](=O)[O-])cc1

conformer,shape,relative energy (kcal/mol)
1,H15-N1-N2-C3 -29°; N2-C3-C4-C5 180°; C4-C5-C6-C7 -3°; C8-C9-N10-O11 -179°,0.00
2,H15-N1-N2-C3 -27°; N2-C3-C4-C5 7°; C4-C5-C6-C7 6°; C8-C9-N10-O11 179°,2.87

### N/N=C/C=C\c1ccc([N+](=O)[O-])cc1

conformer,shape,relative energy (kcal/mol)
1,H15-N1-N2-C3 -156°; N2-C3-C4-C5 177°; C4-C5-C6-C7 142°; C8-C9-N10-O11 180°,0.00
2,H15-N1-N2-C3 -27°; N2-C3-C4-C5 26°; C4-C5-C6-C7 -145°; C8-C9-N10-O11 1°,4.24